Geometry, computed (isolated molecules, Å, at the energy minimum)

COc1nc(C(=O)N(C(C)=O)c2ncns2)no1, C8H7N5O4S:

Rotational constants (GHz): 0.651, 0.271, 0.215

25
COc1nc(C(=O)N(C(C)=O)c2ncns2)no1 C8H7N5O4S
N -1.649 0.676 0.885
H -3.973 1.565 1.905
C 1.340 -1.843 -2.058
N -0.181 1.372 -0.699
O -2.415 2.840 1.396
C 2.065 -0.668 -0.077
C 0.207 -2.403 -2.862
H -0.585 -1.669 -2.996
N 4.107 0.128 0.925
O -0.858 2.474 -0.159
O 2.498 -1.901 -2.406
H -3.826 3.100 2.811
H 3.045 0.642 2.633
C -3.291 2.263 2.382
C 3.016 0.224 1.639
N 1.830 -0.219 1.129
C -0.305 -1.024 -0.384
H -2.704 1.745 3.136
H 0.612 -2.695 -3.825
N 1.033 -1.183 -0.858
O -1.089 -1.929 -0.356
H -0.223 -3.264 -2.357
S 3.717 -0.567 -0.522
C -1.685 1.967 0.758
C -0.688 0.369 -0.038

COc1nc(C(=O)Nc2nnc[nH]2)nc(F)c1F, C8H6F2N6O2:

Rotational constants (GHz): 0.934, 0.202, 0.166

24
COc1nc(C(=O)Nc2nnc[nH]2)nc(F)c1F C8H6F2N6O2
O 1.268 3.303 -1.732
N -1.307 -3.886 1.340
C 0.945 2.023 -1.706
H -1.101 -1.236 3.046
C -1.030 -2.618 1.475
H 1.756 3.579 0.271
C 0.731 -0.036 -2.843
N -1.253 -2.183 2.737
N 0.299 -0.624 -1.746
H 0.089 3.990 -0.162
H 1.432 5.030 -0.722
N -1.739 -4.321 2.582
N 0.512 1.445 -0.596
F 1.507 1.862 -4.011
O -0.399 0.125 1.640
F 0.832 -0.773 -3.929
N -0.565 -1.812 0.454
H -0.434 -2.238 -0.452
C -0.279 -0.494 0.599
C 0.212 0.154 -0.673
C 1.123 4.018 -0.493
C 1.075 1.296 -2.896
C -1.698 -3.297 3.389
H -1.973 -3.307 4.428

COc1nc(C(=O)O[C@H](C)Br)n(C(N)=O)n1, C7H9BrN4O4:

Rotational constants (GHz): 0.754, 0.203, 0.171

25
COc1nc(C(=O)O[C@H](C)Br)n(C(N)=O)n1 C7H9BrN4O4
O -1.491 -0.651 -1.502
O -0.625 -1.667 1.116
H -3.220 -3.573 1.860
C 0.894 -0.281 0.025
H 2.882 3.509 -1.416
H -1.143 -3.530 0.435
N 1.992 0.231 0.520
N 0.255 0.615 -0.763
N 0.972 1.782 -0.795
C -2.700 -2.637 1.676
O 0.903 -2.641 -0.242
H 1.958 4.103 -0.020
C 2.874 3.606 -0.332
H -2.116 1.468 -2.764
C 1.989 1.489 -0.010
H 3.741 4.159 0.006
H -0.739 2.351 -2.135
N -1.314 1.529 -2.167
C -1.269 -2.911 1.316
H -3.174 -2.114 0.845
Br -0.367 -3.884 2.747
C 0.410 -1.677 0.261
H -2.752 -2.018 2.568
C -0.934 0.421 -1.511
O 2.974 2.321 0.281

COc1nc(C(C)=O)cn1/C=C(C#N)/C=N/O, C10H10N4O3:

Rotational constants (GHz): 0.765, 0.244, 0.185

27
COc1nc(C(C)=O)cn1/C=C(C#N)/C=N/O C10H10N4O3
C 0.431 -1.182 0.288
H 1.411 -1.600 0.162
H -3.319 1.288 1.433
O 0.057 -3.867 1.298
H 2.082 3.234 -1.661
C 2.151 1.146 -0.976
C -3.202 1.481 0.369
H -3.752 0.734 -0.196
N 0.104 0.126 -0.065
N 3.700 -0.911 -0.717
C 2.719 2.361 -1.544
C -0.882 -3.096 1.295
N -1.765 -0.798 0.756
H 5.210 3.520 -2.636
H 0.273 2.051 -0.761
H -2.229 -4.499 2.146
O 4.283 3.628 -2.410
H -2.547 -2.799 2.599
H -3.534 2.481 0.117
C -0.715 -1.722 0.783
C 3.009 0.011 -0.833
C -1.236 0.267 0.253
C -2.248 -3.472 1.796
H -2.981 -3.353 0.999
N 3.947 2.381 -1.894
C 0.850 1.149 -0.616
O -1.814 1.439 0.014